## Calculated proton affinity by substituent (isolated molecules, 298.15 K, ±0.02 eV)

{"substituent": "phenoxy", "molecule": "O=C(F)C(=O)Oc1ccccc1", "product": "O=C(F)C(=[OH+])Oc1ccccc1", "proton_affinity_ev": 7.918}
{"substituent": "H", "molecule": "O=CC(=O)F", "product": "O=C(F)C=[OH+]", "proton_affinity_ev": 6.902}
{"substituent": "trifluoromethoxy", "molecule": "O=C(F)C(=O)OC(F)(F)F", "product": "O=C(F)C(=[OH+])OC(F)(F)F", "proton_affinity_ev": 7.073}
{"substituent": "4-methylphenyl", "molecule": "Cc1ccc(C(=O)C(=O)F)cc1", "product": "Cc1ccc(C(=[OH+])C(=O)F)cc1", "proton_affinity_ev": 8.529}
{"substituent": "4-cyanophenyl", "molecule": "N#Cc1ccc(C(=O)C(=O)F)cc1", "product": "N#Cc1ccc(C(=[OH+])C(=O)F)cc1", "proton_affinity_ev": 7.917}